Vibrations of CC(C)[C@H](C=O)CBr, C6H11BrO (calculated, isolated molecules, harmonic)

Harmonic vibrations (cm^-1): 31, 68, 92, 145, 210, 236, 260, 300, 345, 369, 429, 515, 547, 617, 827, 894, 913, 936, 969, 979, 1046, 1067, 1136, 1184, 1200, 1216, 1253, 1284, 1316, 1363, 1395, 1410, 1417, 1427, 1481, 1494, 1504, 1513, 1523, 1777, 2938, 3021, 3029, 3030, 3041, 3101, 3105, 3109, 3116, 3119, 3176
Zero-point energy: 421.5 kJ/mol
Entropy at 298.15 K (vibrations below 60 cm^-1 counted as 60): 416.7 J/(mol K)
Rotational constants (GHz): 1.696, 0.928, 0.682